Enthalpies of homolysis, computed (gas phase, 298.15 K, ±0.5 kcal/mol)

**[SiH3]c1cc(-c2ccncc2)[nH]n1**

bond: radicals formed, enthalpy of homolysis (kcal/mol)
Si-H: [SiH2]c1cc(-c2ccncc2)[nH]n1 + [H], 90.9
N-H: [SiH3]C1=N[N]C(c2ccncc2)=C1 + [H], 101.8
C-Si: [SiH3] + [c]1cc(-c2ccncc2)[nH]n1, 103.8
C-H: [SiH3]c1cc(-c2c[c]ncc2)[nH]n1 + [H], 107.5
C-H: [SiH3]c1cc(-c2[c]cncc2)[nH]n1 + [H], 112.2
C-H: [SiH3]c1[c]c(-c2ccncc2)[nH]n1 + [H], 119.9
C-C: [SiH3]c1c[c][nH]n1 + [c]1ccncc1, 124.7

**[SiH3]c1ccn[nH]1**

Si-H: [SiH2]c1ccn[nH]1 + [H], 90.5
C-Si: [SiH3] + [c]1ccn[nH]1, 106.8
N-H: [SiH3]C1=CC=N[N]1 + [H], 110.9
C-H: [SiH3]c1c[c]n[nH]1 + [H], 117.6
C-H: [SiH3]c1[c]cn[nH]1 + [H], 120.1

**c1cc(-c2cc[nH]n2)ccn1**

N-H: C1=CC(c2ccncc2)=N[N]1 + [H], 104.0
C-H: [c]1cc(-c2cc[nH]n2)ccn1 + [H], 107.3
C-H: [c]1cnccc1-c1cc[nH]n1 + [H], 112.9
C-H: [c]1cc(-c2ccncc2)n[nH]1 + [H], 119.8
C-H: [c]1c[nH]nc1-c1ccncc1 + [H], 120.4
C-C: [c]1ccncc1 + [c]1cc[nH]n1, 124.0

**c1cc(C2CC2)n[nH]1**

C-H: c1cc([C]2CC2)n[nH]1 + [H], 101.2
N-H: C1=CC(C2CC2)=N[N]1 + [H], 102.0
C-H: [CH]1CC1c1cc[nH]n1 + [H], 108.5
C-C: [c]1cc[nH]n1 + [CH]1CC1, 118.5
C-H: [c]1cc(C2CC2)n[nH]1 + [H], 119.3
C-H: [c]1c[nH]nc1C1CC1 + [H], 120.4

**c1cc(C2CCC2)[nH]n1**

C-H: c1cc([C]2CCC2)[nH]n1 + [H], 87.3
C-H: [CH]1CCC1c1ccn[nH]1 + [H], 100.1
C-H: [CH]1CC(c2ccn[nH]2)C1 + [H], 100.3
N-H: C1=N[N]C(C2CCC2)=C1 + [H], 104.3
C-C: [c]1ccn[nH]1 + [CH]1CCC1, 111.6
C-H: [c]1cc(C2CCC2)[nH]n1 + [H], 117.0
C-H: [c]1cn[nH]c1C1CCC1 + [H], 120.2

**c1cc(C2CCC2)n[nH]1**

C-H: c1cc([C]2CCC2)n[nH]1 + [H], 89.5
C-H: [CH]1CC(c2cc[nH]n2)C1 + [H], 100.4
C-H: [CH]1CCC1c1cc[nH]n1 + [H], 100.6
N-H: C1=CC(C2CCC2)=N[N]1 + [H], 104.7
C-C: [c]1cc[nH]n1 + [CH]1CCC1, 109.7
C-H: [c]1cc(C2CCC2)n[nH]1 + [H], 118.9
C-H: [c]1c[nH]nc1C1CCC1 + [H], 120.0

**c1cc(C2CO2)[nH]n1**

C-H: c1cc([C]2CO2)[nH]n1 + [H], 98.9
C-H: [CH]1OC1c1ccn[nH]1 + [H], 104.0
N-H: C1=N[N]C(C2CO2)=C1 + [H], 106.3
C-C: [c]1ccn[nH]1 + [CH]1CO1, 116.9
C-H: [c]1cc(C2CO2)[nH]n1 + [H], 117.3
C-H: [c]1cn[nH]c1C1CO1 + [H], 120.7

**c1ccc(-c2cc(-c3ccccc3)[nH]n2)cc1**

N-H: C1=C(c2ccccc2)[N]N=C1c1ccccc1 + [H], 95.9
C-H: [c]1ccccc1-c1cc(-c2ccccc2)n[nH]1 + [H], 111.9
C-H: [c]1ccccc1-c1cc(-c2ccccc2)[nH]n1 + [H], 112.3
C-H: [c]1cccc(-c2cc(-c3ccccc3)[nH]n2)c1 + [H], 112.5
C-H: [c]1cccc(-c2cc(-c3ccccc3)n[nH]2)c1 + [H], 112.8
C-H: [c]1ccc(-c2cc(-c3ccccc3)[nH]n2)cc1 + [H], 112.8
C-H: [c]1ccc(-c2cc(-c3ccccc3)n[nH]2)cc1 + [H], 113.1
C-H: [c]1c(-c2ccccc2)n[nH]c1-c1ccccc1 + [H], 119.8
C-C: [c]1ccccc1 + [c]1cc(-c2ccccc2)[nH]n1, 124.3
C-C: [c]1cc(-c2ccccc2)n[nH]1 + [c]1ccccc1, 125.8